**Heats of reaction, computed (isolated molecules, 298.15 K, ±0.6 kcal/mol)**

reaction: type; reaction enthalpy (kcal/mol)
- C=CNC(C=C)C(N)=O + 1,3-butadiene (C=CC=C) → C=CC(NC1CC=CCC1)C(N)=O: Diels-Alder reaction with 1,3-butadiene; -34.6
- C=CNC(C=C)C(N)=O + hydrogen bromide (Br) → C=CC(NC(C)Br)C(N)=O: addition of hydrogen bromide to the C=C bond; -17.8
- C=CNC(C=C)C(N)=O + water (O) → C=CNC(C=C)C(=O)O + ammonia (N): hydrolysis of the C(=O)-N bond; 2.6
- C=CNC(C=C)C(N)=O + hydrogen ([H][H]) → C=CNC(CC)C(N)=O: hydrogenation of the C=C bond; -29.0
- C=CNC(C=C)C(N)=O + hydrogen chloride (Cl) → C=CNC(CCCl)C(N)=O: addition of hydrogen chloride to the C=C bond; -15.3
- C=CNC(C=C)C(N)=O + hydrogen bromide (Br) → C=CC(NCCBr)C(N)=O: addition of hydrogen bromide to the C=C bond; -11.1
- C=CNC(C=C)C(N)=O + bromine (BrBr) → C=CC(NC(Br)CBr)C(N)=O: addition of bromine to the C=C bond; -29.6
- C=CNC(C=C)C(N)=O + bromine (BrBr) → C=CNC(C(N)=O)C(Br)CBr: addition of bromine to the C=C bond; -28.7